Relaxed molecules, computed positions (bohr). Atoms in the order of the SMILES, hydrogens last

| atom | x (bohr) | y (bohr) | z (bohr) |
| --- | --- | --- | --- |
| C1 | 0.171 | 1.107 | -5.003 |
| S2 | -2.707 | 2.615 | -3.962 |
| O3 | -4.542 | 0.608 | -3.284 |
| C4 | -1.227 | 3.813 | -1.004 |
| O5 | 0.317 | 5.463 | -1.174 |
| C6 | -2.109 | 2.557 | 1.393 |
| C7 | -0.503 | 0.229 | 1.828 |
| C8 | 1.923 | 0.484 | 2.829 |
| C9 | 3.437 | -1.630 | 3.189 |
| C10 | 2.542 | -4.016 | 2.541 |
| C11 | 0.133 | -4.275 | 1.528 |
| C12 | -1.386 | -2.162 | 1.165 |
| H13 | 0.655 | -0.385 | -3.673 |
| H14 | -0.216 | 0.327 | -6.861 |
| H15 | 1.643 | 2.537 | -5.105 |
| H16 | -1.873 | 3.913 | 2.921 |
| H17 | -4.087 | 2.026 | 1.200 |
| H18 | 2.618 | 2.342 | 3.326 |
| H19 | 5.308 | -1.416 | 3.980 |
| H20 | 3.718 | -5.662 | 2.825 |
| H21 | -0.570 | -6.124 | 1.016 |
| H22 | -3.243 | -2.346 | 0.331 |

SMILES: C[S@@](=O)C(=O)Cc1ccccc1

---

| atom | x (bohr) | y (bohr) | z (bohr) |
| --- | --- | --- | --- |
| O1 | 4.323 | -1.016 | 4.690 |
| N2 | 2.097 | -1.435 | 3.405 |
| C3 | 1.539 | 0.294 | 1.836 |
| Br4 | 3.517 | 3.181 | 1.233 |
| C5 | -0.877 | 0.064 | 0.408 |
| O6 | -0.255 | -0.128 | -2.219 |
| C7 | -2.205 | 0.254 | -3.792 |
| F8 | -3.152 | 2.589 | -3.604 |
| F9 | -4.119 | -1.336 | -3.350 |
| F10 | -1.408 | -0.088 | -6.124 |
| H11 | 4.442 | -2.477 | 5.762 |
| H12 | -2.046 | 1.730 | 0.726 |
| H13 | -1.856 | -1.633 | 1.027 |

SMILES: O/N=C(\Br)COC(F)(F)F

---

| atom | x (bohr) | y (bohr) | z (bohr) |
| --- | --- | --- | --- |
| C1 | -0.723 | 2.981 | -4.570 |
| C2 | -0.614 | 1.107 | -2.378 |
| C3 | 1.460 | -0.843 | -2.906 |
| C4 | -3.172 | -0.226 | -2.152 |
| C5 | -0.022 | 2.554 | 0.018 |
| C6 | 0.210 | 1.642 | 2.344 |
| O7 | -0.174 | -0.910 | 2.859 |
| P8 | 1.237 | -2.165 | 5.166 |
| O9 | 1.403 | -0.666 | 7.462 |
| O10 | 3.830 | -2.963 | 3.936 |
| O11 | -0.196 | -4.765 | 5.399 |
| H12 | -2.204 | 4.383 | -4.266 |
| H13 | 1.071 | 3.975 | -4.780 |
| H14 | -1.122 | 1.998 | -6.336 |
| H15 | 1.030 | -1.866 | -4.644 |
| H16 | 1.613 | -2.206 | -1.373 |
| H17 | 3.288 | 0.078 | -3.135 |
| H18 | -3.607 | -1.208 | -3.913 |
| H19 | -4.672 | 1.136 | -1.786 |
| H20 | -3.161 | -1.604 | -0.626 |
| H21 | 0.247 | 4.577 | -0.132 |
| H22 | 0.634 | 2.778 | 3.988 |
| H23 | 5.147 | -3.099 | 5.177 |
| H24 | -1.504 | -4.692 | 6.657 |

SMILES: CC(C)(C)/C=C\OP(=O)(O)O

---

| atom | x (bohr) | y (bohr) | z (bohr) |
| --- | --- | --- | --- |
| C1 | -3.816 | -3.993 | -1.254 |
| N2 | -2.033 | -6.054 | -0.927 |
| C3 | -1.096 | -7.020 | -3.319 |
| C4 | -0.074 | -5.527 | 0.880 |
| C5 | 1.716 | -3.366 | 0.237 |
| O6 | 1.716 | -2.113 | -1.653 |
| O7 | 3.348 | -3.052 | 2.196 |
| N8 | 5.240 | -1.176 | 1.760 |
| C9 | 4.309 | 1.035 | 1.896 |
| O10 | 1.900 | 1.567 | 2.475 |
| C11 | 1.010 | 3.891 | 1.640 |
| C12 | 1.435 | 4.677 | -0.823 |
| C13 | 0.460 | 6.996 | -1.590 |
| C14 | -0.938 | 8.467 | 0.078 |
| C15 | -1.371 | 7.620 | 2.529 |
| C16 | -0.391 | 5.320 | 3.329 |
| H17 | -4.529 | -3.411 | 0.587 |
| H18 | -5.408 | -4.668 | -2.370 |
| H19 | -2.998 | -2.343 | -2.200 |
| H20 | -0.075 | -5.606 | -4.432 |
| H21 | -2.692 | -7.700 | -4.428 |
| H22 | 0.159 | -8.613 | -2.964 |
| H23 | 1.081 | -7.212 | 1.161 |
| H24 | -0.921 | -5.077 | 2.707 |
| H25 | 5.582 | 2.606 | 1.583 |
| H26 | 2.458 | 3.470 | -2.117 |
| H27 | 0.779 | 7.636 | -3.501 |
| H28 | -1.699 | 10.260 | -0.532 |
| H29 | -2.462 | 8.757 | 3.828 |
| H30 | -0.688 | 4.625 | 5.226 |

SMILES: CN(C)CC(=O)O/N=C\Oc1ccccc1